Tautomeric equilibria, calculated (gas phase, 298.15 K, from a machine-learned potential, ±0.5 kcal/mol)

tautomer A,tautomer B,ΔH (A to B) (kcal/mol),ΔG (A to B) (kcal/mol)
CC(C)=C1NC(C2CC2)=CS1,CC(C)c1nc(C2CC2)cs1,-22.2,-20.8
CC(C)=C1NC(CN)=CS1,CC(C)c1nc(CN)cs1,-19.8,-18.9
CC(C)=C1NC(CO)=CS1,CC(C)c1nc(CO)cs1,-20.6,-19.6
CC(C)=C1NC(Cc2ccccc2)=CS1,CC(C)c1nc(Cc2ccccc2)cs1,-20.5,-19.5
CC(C)=C1NC(N(C)C)=CS1,CC(C)c1nc(N(C)C)cs1,-22.3,-21.3
CC(C)=C1NC([N+](=O)[O-])=CS1,CC(C)c1nc([N+](=O)[O-])cs1,-19.4,-18.2
CC(C)=C1NC=CS1,CC(C)c1nccs1,-21.4,-20.1
CCC1=CSC(=C(C)C)N1,CCc1csc(C(C)C)n1,-21.2,-20.1
CC=C1NC(CC)=CS1,CCc1csc(CC)n1,-21.8,-21.1
CCc1csc(=N)[nH]1,CCc1csc(N)n1,-8.5,-8.5
CCc1csc(=O)[nH]1,CCc1csc(O)n1,7.9,7.9
C=C(O)Oc1nc(CC)cs1,CCc1csc(OC(C)=O)n1,-20.5,-21.6